## Bonds broken and formed (calculated, isolated molecules, 298.15 K, bond dissociation enthalpies in kJ/mol, from a machine-learned potential, ±1.9 kJ/mol)

ClC1=CCCC1 + O -> OC1=CCCC1 + Cl: ΔH 6.3 kJ/mol
  broken: C-Cl in ClC1=CCCC1 416.4, O-H in O 496.4
  formed: C-O in OC1=CCCC1 475.4, Cl-H in Cl 431.1

CC(C)(C)CNCCN + [H][H] -> CC(C)C + CNCCN: ΔH -24.7 kJ/mol
  broken: C-C in CC(C)(C)CNCCN 328.0, H-H in [H][H] 435.4
  formed: C-H in CC(C)C 404.9, C-H in CNCCN 383.2